Conformers (calculated, isolated molecules, atoms numbered as in the SMILES, hydrogens last, machine-learned potential, ±0.004 eV)

**Cc1ccccc1/N=C/[C@H]1[C@H](C)CCS[C@]1(C)O**

conformer	shape	energy above the lowest (eV)
1	C6-C7-N8-C9 -53°; N8-C9-C10-C11 121°; S15-C16-O18-H39 -73°; C9 on C10 equatorial; C12 on C11 equatorial; C17 on C16 axial; O18 on C16 equatorial	0.000
2	C6-C7-N8-C9 -54°; N8-C9-C10-C11 87°; S15-C16-O18-H39 54°; C9 on C10 axial; C12 on C11 axial; C17 on C16 equatorial; O18 on C16 axial	0.015
3	C6-C7-N8-C9 49°; N8-C9-C10-C11 -28°; S15-C16-O18-H39 64°; C9 on C10 equatorial; C12 on C11 equatorial; C17 on C16 axial; O18 on C16 equatorial	0.018
4	C6-C7-N8-C9 -57°; N8-C9-C10-C11 -9°; S15-C16-O18-H39 52°; C9 on C10 axial; C12 on C11 axial; C17 on C16 equatorial; O18 on C16 axial	0.037
5	C6-C7-N8-C9 51°; N8-C9-C10-C11 112°; S15-C16-O18-H39 54°	0.092

**Cc1ccccc1/N=C/[C@H]1[C@@H](C)CCS[C@]1(C)O**

conformer	shape	energy above the lowest (eV)
1	C6-C7-N8-C9 -50°; N8-C9-C10-C11 110°; S15-C16-O18-H39 54°; C9 on C10 axial; C12 on C11 equatorial; C17 on C16 equatorial; O18 on C16 axial	0.000
2	C6-C7-N8-C9 -48°; N8-C9-C10-C11 115°; S15-C16-O18-H39 173°; C9 on C10 axial; C12 on C11 equatorial; C17 on C16 equatorial; O18 on C16 axial	0.122
3	C6-C7-N8-C9 52°; N8-C9-C10-C11 -114°; S15-C16-O18-H39 49°; C9 on C10 axial; C12 on C11 equatorial; C17 on C16 equatorial; O18 on C16 axial	0.144
4	C6-C7-N8-C9 -50°; N8-C9-C10-C11 -121°; S15-C16-O18-H39 53°; C9 on C10 axial; C12 on C11 equatorial; C17 on C16 equatorial; O18 on C16 axial	0.159
5	C6-C7-N8-C9 -50°; N8-C9-C10-C11 2°; S15-C16-O18-H39 53°	0.315

**Cc1ccccc1/N=C/[C@H]1[C@@H](C)CCS[C@@]1(C)O**

conformer	shape	energy above the lowest (eV)
1	C6-C7-N8-C9 -50°; N8-C9-C10-C11 170°; S15-C16-O18-H39 88°; C9 on C10 axial; C12 on C11 equatorial; C17 on C16 axial; O18 on C16 equatorial; hydrogen bond O18-H···N8 1.90 Å	0.000
2	C6-C7-N8-C9 -47°; N8-C9-C10-C11 -107°; S15-C16-O18-H39 175°; C9 on C10 equatorial; C12 on C11 axial; C17 on C16 equatorial; O18 on C16 axial; hydrogen bond O18-H···N8 1.99 Å	0.036
3	C6-C7-N8-C9 -49°; N8-C9-C10-C11 96°; S15-C16-O18-H39 -66°; C9 on C10 axial; C12 on C11 equatorial; C17 on C16 axial; O18 on C16 equatorial	0.109
4	C6-C7-N8-C9 -49°; N8-C9-C10-C11 129°; S15-C16-O18-H39 -53°	0.194
5	C6-C7-N8-C9 -52°; N8-C9-C10-C11 102°; S15-C16-O18-H39 -48°	0.208

**O=C(O)CNC(=S)Nc1cccs1**

conformer	shape	energy above the lowest (eV)
1	O1-C2-O3-H14 0°; O1-C2-C4-N5 0°; C2-C4-N5-C6 -175°; C4-N5-C6-S7 -1°; N5-C6-N8-C9 10°	0.000
2	O1-C2-O3-H14 1°; O1-C2-C4-N5 -14°; C2-C4-N5-C6 -76°; C4-N5-C6-S7 -13°; N5-C6-N8-C9 -10°	0.065
3	O1-C2-O3-H14 0°; O1-C2-C4-N5 -177°; C2-C4-N5-C6 -175°; C4-N5-C6-S7 0°; N5-C6-N8-C9 11°	0.123
4	O1-C2-O3-H14 0°; O1-C2-C4-N5 0°; C2-C4-N5-C6 180°; C4-N5-C6-S7 0°; N5-C6-N8-C9 -1°	0.156